**Computed conformers (gas phase, atoms numbered as in the SMILES, hydrogens last, ±0.4 kJ/mol)**

**CC(C)c1ncc(CN)cn1**

conformer	shape	ΔE (kJ/mol)
1	C1-C2-C4-N5 -61°; C6-C7-C8-N9 130°; C7-C8-N9-H22 176°	0.0
2	C1-C2-C4-N5 -62°; C6-C7-C8-N9 -88°; C7-C8-N9-H22 -58°	1.0

**CC(C)c1ncc(CO)cn1**

conformer	shape	ΔE (kJ/mol)
1	C1-C2-C4-N5 119°; C6-C7-C8-O9 54°; C7-C8-O9-H22 58°	0.0
2	C1-C2-C4-N5 118°; C6-C7-C8-O9 -18°; C7-C8-O9-H22 176°	3.1

**CC(C)c1ncc(N(C)C)cn1**

conformer	shape	ΔE (kJ/mol)
1	C1-C2-C4-N5 -61°; C6-C7-N8-C9 -20°	0.0
2	C1-C2-C4-N5 102°; C6-C7-N8-C9 -137°	2.3

**CC(C)c1ncc(S(C)(=O)=O)cn1**

conformer	shape	ΔE (kJ/mol)
1	C1-C2-C4-N5 -61°; C6-C7-S8-C9 90°	0.0
2	C1-C2-C4-N5 142°; C6-C7-S8-C9 -89°	0.4
3	C1-C2-C4-N5 102°; C6-C7-S8-C9 94°	1.1
4	C1-C2-C4-N5 26°; C6-C7-S8-C9 91°	5.8